Isomers, computed (isolated molecules, 298.15 K):

C11H8FNO3 (±0.03 eV)

{"isomer": "N#CCC(=O)OC(=O)Cc1ccc(F)cc1", "delta_h_relative_to_the_lowest_isomer_listed_ev": 0.000}
{"isomer": "N#Cc1ccc(CC(=O)OC(=O)CF)cc1", "delta_h_relative_to_the_lowest_isomer_listed_ev": 0.088}
{"isomer": "CC(=O)Oc1cc(-c2ccc(F)cc2)no1", "delta_h_relative_to_the_lowest_isomer_listed_ev": 1.208}
{"isomer": "O=[N+]([O-])c1ccc(-c2ccc(CF)o2)cc1", "delta_h_relative_to_the_lowest_isomer_listed_ev": 3.191}

C6H9ClOS (±0.008 eV)

{"isomer": "C=C[C@H](Cl)OC/C=C/S", "delta_h_relative_to_the_lowest_isomer_listed_ev": 0.000}
{"isomer": "C=C[C@H](Cl)OC/C=C\\S", "delta_h_relative_to_the_lowest_isomer_listed_ev": 0.000}

C16H28N2O (±0.04 eV)

{"isomer": "C[C@H]1CC[C@H](C(=O)[C@@H]2CCNC2)[C@@H]2CCCNC[C@@H]21", "delta_h_relative_to_the_lowest_isomer_listed_ev": 0.000}
{"isomer": "C[C@H]([C@H]1C[C@H]2NCC[C@H]2N1)[C@]12CCCC[C@H]1CCO2", "delta_h_relative_to_the_lowest_isomer_listed_ev": 0.029}
{"isomer": "C1CC[C@H](NC[C@]23CCCC[C@H]2[C@@H]2NCC[C@@H]23)OC1", "delta_h_relative_to_the_lowest_isomer_listed_ev": 0.614}
{"isomer": "C=CN1CC[C@H]([C@H](C#N)CC)[C@@H]([C@H](C)COCC)C1", "delta_h_relative_to_the_lowest_isomer_listed_ev": 0.834}
{"isomer": "NN[C@]1(/C=C/[C@H]2CC[C@@H]3CCCC[C@H]32)CCCCO1", "delta_h_relative_to_the_lowest_isomer_listed_ev": 0.997}
{"isomer": "C1NC[C@H]2C[C@H](CC[C@H]3C[C@@H]4CCOC[C@@H]43)C[C@H]2N1", "delta_h_relative_to_the_lowest_isomer_listed_ev": 1.047}
{"isomer": "C/C(=N/[C@H]1CCNC[C@@H]1C(C)C)[C@H]1C[C@H]2C[C@H]2CO1", "delta_h_relative_to_the_lowest_isomer_listed_ev": 1.270}
{"isomer": "C=CN1CCC[C@H]2C[C@H](CN[C@H]3C[C@H]3CCO)C[C@H]21", "delta_h_relative_to_the_lowest_isomer_listed_ev": 1.546}

C5H5FO4 (±0.009 eV)

{"isomer": "O=C1O[C@H](C(=O)O)C[C@H]1F", "delta_h_relative_to_the_lowest_isomer_listed_ev": 0.000}
{"isomer": "O=C(O)[C@H]1C[C@@H](F)C(=O)O1", "delta_h_relative_to_the_lowest_isomer_listed_ev": 0.038}